# Bond dissociation enthalpy by substituent (computed, isolated molecules, 298.15 K, ±0.5 kcal/mol)

{"substituent": "phenyl", "molecule": "COC(=O)CC(C)(C)c1ccccc1", "product": "COC(=O)C[C](C)c1ccccc1 + [CH3]", "bond_dissociation_enthalpy_kcal_per_mol": 75.9}
{"substituent": "ethynyl", "molecule": "C#CC(C)(C)CC(=O)OC", "product": "C#C[C](C)CC(=O)OC + [CH3]", "bond_dissociation_enthalpy_kcal_per_mol": 76.7}
{"substituent": "carboxy", "molecule": "COC(=O)CC(C)(C)C(=O)O", "product": "COC(=O)C[C](C)C(=O)O + [CH3]", "bond_dissociation_enthalpy_kcal_per_mol": 81.0}
{"substituent": "methoxycarbonyl", "molecule": "COC(=O)CC(C)(C)C(=O)OC", "product": "COC(=O)C[C](C)C(=O)OC + [CH3]", "bond_dissociation_enthalpy_kcal_per_mol": 81.5}
{"substituent": "methoxy", "molecule": "COC(=O)CC(C)(C)OC", "product": "CO[C](C)CC(=O)OC + [CH3]", "bond_dissociation_enthalpy_kcal_per_mol": 84.8}
{"substituent": "nitro", "molecule": "COC(=O)CC(C)(C)[N+](=O)[O-]", "product": "COC(=O)C[C](C)[N+](=O)[O-] + [CH3]", "bond_dissociation_enthalpy_kcal_per_mol": 85.2}
{"substituent": "hydroxy", "molecule": "COC(=O)CC(C)(C)O", "product": "COC(=O)C[C](C)O + [CH3]", "bond_dissociation_enthalpy_kcal_per_mol": 85.5}
{"substituent": "ethyl", "molecule": "CCC(C)(C)CC(=O)OC", "product": "CC[C](C)CC(=O)OC + [CH3]", "bond_dissociation_enthalpy_kcal_per_mol": 86.7}
{"substituent": "aminomethyl", "molecule": "COC(=O)CC(C)(C)CN", "product": "COC(=O)C[C](C)CN + [CH3]", "bond_dissociation_enthalpy_kcal_per_mol": 88.2}
{"substituent": "bromo", "molecule": "COC(=O)CC(C)(C)Br", "product": "COC(=O)C[C](C)Br + [CH3]", "bond_dissociation_enthalpy_kcal_per_mol": 88.7}
{"substituent": "acetoxy", "molecule": "COC(=O)CC(C)(C)OC(C)=O", "product": "COC(=O)C[C](C)OC(C)=O + [CH3]", "bond_dissociation_enthalpy_kcal_per_mol": 88.8}
{"substituent": "trifluoromethyl", "molecule": "COC(=O)CC(C)(C)C(F)(F)F", "product": "COC(=O)C[C](C)C(F)(F)F + [CH3]", "bond_dissociation_enthalpy_kcal_per_mol": 89.6}

{"substituent": "chloro", "molecule": "NC(Cl)C(=O)NCCl", "product": "NC(Cl)C(=O)[N]CCl + [H]", "bond_dissociation_enthalpy_kcal_per_mol": 109.9}
{"substituent": "nitro", "molecule": "NC(C(=O)NCCl)[N+](=O)[O-]", "product": "NC(C(=O)[N]CCl)[N+](=O)[O-] + [H]", "bond_dissociation_enthalpy_kcal_per_mol": 111.2}
{"substituent": "vinyl", "molecule": "C=CC(N)C(=O)NCCl", "product": "C=CC(N)C(=O)[N]CCl + [H]", "bond_dissociation_enthalpy_kcal_per_mol": 112.2}
{"substituent": "hydroxymethyl", "molecule": "NC(CO)C(=O)NCCl", "product": "NC(CO)C(=O)[N]CCl + [H]", "bond_dissociation_enthalpy_kcal_per_mol": 112.8}
{"substituent": "allyl", "molecule": "C=CCC(N)C(=O)NCCl", "product": "C=CCC(N)C(=O)[N]CCl + [H]", "bond_dissociation_enthalpy_kcal_per_mol": 112.9}
{"substituent": "carbamoyl", "molecule": "NC(=O)C(N)C(=O)NCCl", "product": "NC(=O)C(N)C(=O)[N]CCl + [H]", "bond_dissociation_enthalpy_kcal_per_mol": 112.9}
{"substituent": "isopropyl", "molecule": "CC(C)C(N)C(=O)NCCl", "product": "CC(C)C(N)C(=O)[N]CCl + [H]", "bond_dissociation_enthalpy_kcal_per_mol": 113.0}
{"substituent": "benzyl", "molecule": "NC(Cc1ccccc1)C(=O)NCCl", "product": "NC(Cc1ccccc1)C(=O)[N]CCl + [H]", "bond_dissociation_enthalpy_kcal_per_mol": 113.0}
{"substituent": "carboxy", "molecule": "NC(C(=O)O)C(=O)NCCl", "product": "NC(C(=O)O)C(=O)[N]CCl + [H]", "bond_dissociation_enthalpy_kcal_per_mol": 113.2}
{"substituent": "hydroxy", "molecule": "NC(O)C(=O)NCCl", "product": "NC(O)C(=O)[N]CCl + [H]", "bond_dissociation_enthalpy_kcal_per_mol": 113.2}
{"substituent": "formyl", "molecule": "NC(C=O)C(=O)NCCl", "product": "NC(C=O)C(=O)[N]CCl + [H]", "bond_dissociation_enthalpy_kcal_per_mol": 113.9}
{"substituent": "acetyl", "molecule": "CC(=O)C(N)C(=O)NCCl", "product": "CC(=O)C(N)C(=O)[N]CCl + [H]", "bond_dissociation_enthalpy_kcal_per_mol": 114.4}